Bond dissociation enthalpy by substituent (computed, isolated molecules, 298.15 K, from a machine-learned potential, ±2 kJ/mol)

| substituent | molecule | product | bond dissociation enthalpy (kJ/mol) |
| --- | --- | --- | --- |
| vinyl | C=CCC(C)CC(C)(C)C | [CH2]C=C + C[CH]CC(C)(C)C | 299 |
| formyl | CC(CC=O)CC(C)(C)C | C[CH]CC(C)(C)C + [CH2]C=O | 330 |
| cyclopropyl | CC(CC1CC1)CC(C)(C)C | C[CH]CC(C)(C)C + [CH2]C1CC1 | 346 |
| bromo | CC(CBr)CC(C)(C)C | C[CH]CC(C)(C)C + [CH2]Br | 363 |
| fluoro | CC(CF)CC(C)(C)C | C[CH]CC(C)(C)C + [CH2]F | 371 |